Computed conformers (isolated molecules, atoms numbered as in the SMILES, hydrogens last, from a machine-learned potential, ±0.1 kcal/mol)

**C=C[C@@H](CC#N)S/C=C/c1ccccc1**

conformer: shape | ΔE (kcal/mol)
- 1: C1-C2-C3-C4 -10°; C2-C3-C4-C5 -63°; C2-C3-S7-C8 -62°; C3-S7-C8-C9 -142°; C8-C9-C10-C11 10° | 0.00
- 2: C1-C2-C3-C4 126°; C2-C3-C4-C5 -63°; C2-C3-S7-C8 62°; C3-S7-C8-C9 142°; C8-C9-C10-C11 165° | 0.19
- 3: C1-C2-C3-C4 127°; C2-C3-C4-C5 -63°; C2-C3-S7-C8 63°; C3-S7-C8-C9 147°; C8-C9-C10-C11 176° | 0.26
- 4: C1-C2-C3-C4 126°; C2-C3-C4-C5 56°; C2-C3-S7-C8 65°; C3-S7-C8-C9 141°; C8-C9-C10-C11 -13° | 0.71
- 5: C1-C2-C3-C4 128°; C2-C3-C4-C5 -173°; C2-C3-S7-C8 66°; C3-S7-C8-C9 141°; C8-C9-C10-C11 166° | 0.92

**COOCC(=O)OCC=O**

- 1: C1-O2-O3-C4 -136°; O2-O3-C4-C5 71°; O3-C4-C5-O6 11°; C4-C5-O7-C8 -171°; C5-O7-C8-C9 74° | 0.00
- 2: C1-O2-O3-C4 -137°; O2-O3-C4-C5 71°; O3-C4-C5-O6 12°; C4-C5-O7-C8 -177°; C5-O7-C8-C9 -71° | 0.41
- 3: C1-O2-O3-C4 146°; O2-O3-C4-C5 -66°; O3-C4-C5-O6 156°; C4-C5-O7-C8 -172°; C5-O7-C8-C9 75° | 0.96
- 4: C1-O2-O3-C4 -139°; O2-O3-C4-C5 67°; O3-C4-C5-O6 -151°; C4-C5-O7-C8 -179°; C5-O7-C8-C9 78° | 1.02
- 5: C1-O2-O3-C4 136°; O2-O3-C4-C5 -70°; O3-C4-C5-O6 -13°; C4-C5-O7-C8 178°; C5-O7-C8-C9 175° | 1.33